## Bonds broken and formed (calculated, gas phase, 298.15 K, bond dissociation enthalpies in kcal/mol, ±0.5 kcal/mol)

C#CCC1C=CCC1 + OO -> O + C#CCC1C=CC(O)C1; broken H-C in C#CCC1C=CCC1 84.5, O-O in OO 50.1; formed H-O in O 118.6, C-O in C#CCC1C=CC(O)C1 81.9; ΔH 134.6 - 200.5 = -65.9 kcal/mol